Electron affinities of radicals (computed, isolated molecules, 298.15 K, ±0.02 eV):

| radical | anion | electron affinity (eV) |
| --- | --- | --- |
| C=CS[C](C=C)C=O | C=CS[C-](C=C)C=O | 2.341 |